Computed geometry of C=C[C@H](CN)C[C@H](N)C=C, C8H16N2 (isolated molecules, Å, at the energy minimum)

Rotational constants (GHz): 1.637, 0.769, 0.635

26
C8H16N2
H 1.13 -0.83 -0.86
C -0.30 -0.24 1.36
C 2.59 1.28 -0.39
H -2.50 0.84 3.85
H -1.03 -1.27 -3.72
H 0.06 -2.03 -2.78
H -0.69 0.79 -2.68
H 0.89 0.19 -3.16
C 0.51 0.04 -1.05
H 0.84 2.22 -1.03
C -1.61 0.78 3.24
H 3.10 0.35 -0.17
C 1.33 1.28 -0.83
H 0.55 -1.75 2.44
H 3.14 2.20 -0.25
H -2.32 -0.80 2.05
H 0.44 0.51 1.66
H -0.30 -2.27 1.16
H -1.23 0.95 -0.16
N 0.35 -1.55 1.47
H -1.37 -0.78 -0.43
C -1.50 -0.10 2.25
C 0.04 -0.01 -2.51
H -0.81 1.48 3.45
N -0.63 -1.28 -2.79
C -0.69 0.01 -0.10